Computed vibrations (gas phase, harmonic)

Cc1cncc(NC(=O)[C@@]2(NN)CCS[C@H]2[Si](C)(C)C)n1, C13H23N5OSSi:

Frequencies (harmonic, cm-1): 21, 33, 39, 64, 78, 83, 94, 106, 129, 153, 156, 166, 170, 174, 185, 191, 205, 208, 219, 227, 240, 258, 266, 292, 319, 338, 353, 393, 408, 423, 465, 514, 544, 563, 582, 602, 633, 645, 686, 693, 696, 706, 712, 721, 747, 758, 770, 782, 787, 807, 844, 857, 867, 870, 886, 889, 912, 954, 957, 970, 977, 1023, 1038, 1042, 1062, 1064, 1103, 1144, 1163, 1167, 1182, 1199, 1220, 1231, 1242, 1282, 1287, 1289, 1291, 1297, 1311, 1329, 1331, 1357, 1417, 1439, 1458, 1461, 1463, 1464, 1472, 1473, 1483, 1484, 1486, 1502, 1515, 1517, 1575, 1590, 1631, 1651, 1730, 3020, 3021, 3024, 3026, 3050, 3067, 3075, 3102, 3104, 3110, 3111, 3112, 3117, 3118, 3123, 3137, 3141, 3182, 3248, 3472, 3474, 3490, 3590
Zero-point energy: 227.0 kcal/mol
Entropy at 298.15 K (vibrations below 60 cm^-1 counted as 60): 675.1 J/(mol K)
Rotational constants (GHz): 0.372, 0.190, 0.178

Cc1cncc(NC(=O)CNS(=O)(=O)c2cccc3conc23)n1, C14H13N5O4S:

Frequencies (harmonic, cm-1): 12, 20, 23, 56, 70, 84, 91, 114, 131, 140, 191, 198, 226, 237, 246, 260, 275, 289, 305, 325, 352, 416, 451, 463, 465, 507, 541, 547, 560, 563, 574, 586, 607, 608, 622, 631, 644, 664, 718, 759, 769, 777, 783, 832, 840, 870, 890, 921, 938, 951, 954, 958, 982, 992, 992, 1026, 1034, 1050, 1058, 1063, 1154, 1156, 1176, 1182, 1198, 1200, 1229, 1245, 1267, 1288, 1291, 1326, 1352, 1368, 1411, 1418, 1418, 1436, 1438, 1462, 1472, 1482, 1486, 1495, 1502, 1557, 1572, 1592, 1595, 1630, 1682, 1762, 3050, 3052, 3125, 3125, 3143, 3184, 3198, 3208, 3217, 3246, 3273, 3551, 3595
Zero-point energy: 171.6 kcal/mol
Entropy at 298.15 K (vibrations below 60 cm^-1 counted as 60): 620.1 J/(mol K)
Rotational constants (GHz): 0.443, 0.160, 0.139